# Conformers (calculated, gas phase, atoms numbered as in the SMILES, hydrogens last, ±0.4 kJ/mol)

## CC(C)(C)[C@@H]1CO[C@@H](S)C1

conformer	shape	energy above the lowest (kJ/mol)
1	C1-C2-C5-C6 56°; O7-C8-S9-H24 -60°	0.0
2	C1-C2-C5-C6 56°; O7-C8-S9-H24 84°	5.1
3	C1-C2-C5-C6 -55°; O7-C8-S9-H24 179°	9.1

## C=C(C)CC=C=CCc1ccccc1

conformer	shape	energy above the lowest (kJ/mol)
1	C1-C2-C4-C5 115°; C2-C4-C5-C6 119°; C6-C7-C8-C9 2°; C7-C8-C9-C10 -77°	0.0
2	C1-C2-C4-C5 110°; C2-C4-C5-C6 112°; C6-C7-C8-C9 112°; C7-C8-C9-C10 104°	4.6
3	C1-C2-C4-C5 -8°; C2-C4-C5-C6 111°; C6-C7-C8-C9 106°; C7-C8-C9-C10 98°	6.3
4	C1-C2-C4-C5 115°; C2-C4-C5-C6 116°; C6-C7-C8-C9 121°; C7-C8-C9-C10 107°	6.6
5	C1-C2-C4-C5 114°; C2-C4-C5-C6 113°; C6-C7-C8-C9 116°; C7-C8-C9-C10 97°	6.9

## O=C(N[C@@]12CCCCC[C@@H]1CCC2)c1ccccc1

conformer	shape	energy above the lowest (kJ/mol)
1	O1-C2-N3-C4 -4°; C2-N3-C4-C5 -68°; O1-C2-C14-C15 25°	0.0
2	O1-C2-N3-C4 1°; C2-N3-C4-C5 57°; O1-C2-C14-C15 -25°	1.8
3	O1-C2-N3-C4 4°; C2-N3-C4-C5 61°; O1-C2-C14-C15 -24°	4.5
4	O1-C2-N3-C4 -1°; C2-N3-C4-C5 59°; O1-C2-C14-C15 -157°	5.0